# Calculated bond lengths and angles (gas phase, atoms numbered as in the SMILES, hydrogens last)

## CCN1[C@@H](C(C)C)N[C@@](NO)(C(=O)OC)[C@@H]2SC[C@]21C(=O)O

{"bond": "C1-C2", "length_angstrom": 1.520}
{"bond": "C2-N3", "length_angstrom": 1.474}
{"bond": "N3-C4", "length_angstrom": 1.490}
{"bond": "C4-C5", "length_angstrom": 1.533}
{"bond": "C5-C6", "length_angstrom": 1.525}
{"bond": "C5-C7", "length_angstrom": 1.527}
{"bond": "C4-N8", "length_angstrom": 1.469}
{"bond": "N8-C9", "length_angstrom": 1.451}
{"bond": "C9-N10", "length_angstrom": 1.458}
{"bond": "N10-O11", "length_angstrom": 1.430}
{"bond": "C9-C12", "length_angstrom": 1.532}
{"bond": "C12=O13", "length_angstrom": 1.203}
{"bond": "C12-O14", "length_angstrom": 1.331}
{"bond": "O14-C15", "length_angstrom": 1.437}
{"bond": "C9-C16", "length_angstrom": 1.513}
{"bond": "C16-S17", "length_angstrom": 1.831}
{"bond": "S17-C18", "length_angstrom": 1.860}
{"bond": "C18-C19", "length_angstrom": 1.542}
{"bond": "C19-C20", "length_angstrom": 1.568}
{"bond": "C20=O21", "length_angstrom": 1.207}
{"bond": "C20-O22", "length_angstrom": 1.324}
{"bond": "C19-N3", "length_angstrom": 1.460}
{"bond": "C19-C16", "length_angstrom": 1.523}

{"angle": "C1-C2-N3", "value_degrees": 113.1}
{"angle": "C2-N3-C4", "value_degrees": 114.5}
{"angle": "C2-N3-C19", "value_degrees": 113.2}
{"angle": "C4-N3-C19", "value_degrees": 107.3}
{"angle": "N3-C4-C5", "value_degrees": 112.0}
{"angle": "N3-C4-N8", "value_degrees": 114.1}
{"angle": "C5-C4-N8", "value_degrees": 107.3}
{"angle": "C4-C5-C6", "value_degrees": 110.8}
{"angle": "C4-C5-C7", "value_degrees": 113.0}
{"angle": "C6-C5-C7", "value_degrees": 111.0}
{"angle": "C4-N8-C9", "value_degrees": 120.8}
{"angle": "N8-C9-N10", "value_degrees": 108.9}
{"angle": "N8-C9-C12", "value_degrees": 107.7}
{"angle": "N8-C9-C16", "value_degrees": 106.7}

## CCN1[C@@H](C(N)=O)CC[C@@H]1S(N)(=O)=O

{"bond": "C1-C2", "length_angstrom": 1.516}
{"bond": "C2-N3", "length_angstrom": 1.462}
{"bond": "N3-C4", "length_angstrom": 1.465}
{"bond": "C4-C5", "length_angstrom": 1.523}
{"bond": "C5-N6", "length_angstrom": 1.355}
{"bond": "C5=O7", "length_angstrom": 1.216}
{"bond": "C4-C8", "length_angstrom": 1.544}
{"bond": "C8-C9", "length_angstrom": 1.534}
{"bond": "C9-C10", "length_angstrom": 1.524}
{"bond": "C10-S11", "length_angstrom": 1.819}
{"bond": "S11-N12", "length_angstrom": 1.648}
{"bond": "S11=O13", "length_angstrom": 1.432}
{"bond": "S11=O14", "length_angstrom": 1.432}
{"bond": "C10-N3", "length_angstrom": 1.438}

{"angle": "C1-C2-N3", "value_degrees": 112.3}
{"angle": "C2-N3-C4", "value_degrees": 114.7}
{"angle": "C2-N3-C10", "value_degrees": 120.4}
{"angle": "C4-N3-C10", "value_degrees": 109.6}
{"angle": "N3-C4-C5", "value_degrees": 112.2}
{"angle": "N3-C4-C8", "value_degrees": 105.1}
{"angle": "C5-C4-C8", "value_degrees": 110.7}
{"angle": "C4-C5-N6", "value_degrees": 114.9}
{"angle": "C4-C5-O7", "value_degrees": 121.2}
{"angle": "N6-C5-O7", "value_degrees": 123.8}
{"angle": "C4-C8-C9", "value_degrees": 104.7}
{"angle": "C8-C9-C10", "value_degrees": 104.1}
{"angle": "C9-C10-S11", "value_degrees": 111.2}
{"angle": "C9-C10-N3", "value_degrees": 102.8}

## CCN1[C@@H](C(N)=O)CC[C@H]1S(N)(=O)=O

{"bond": "C1-C2", "length_angstrom": 1.517}
{"bond": "C2-N3", "length_angstrom": 1.460}
{"bond": "N3-C4", "length_angstrom": 1.467}
{"bond": "C4-C5", "length_angstrom": 1.527}
{"bond": "C5-N6", "length_angstrom": 1.347}
{"bond": "C5=O7", "length_angstrom": 1.220}
{"bond": "C4-C8", "length_angstrom": 1.534}
{"bond": "C8-C9", "length_angstrom": 1.526}
{"bond": "C9-C10", "length_angstrom": 1.525}
{"bond": "C10-S11", "length_angstrom": 1.796}
{"bond": "S11-N12", "length_angstrom": 1.645}
{"bond": "S11=O13", "length_angstrom": 1.433}
{"bond": "S11=O14", "length_angstrom": 1.430}
{"bond": "C10-N3", "length_angstrom": 1.446}

{"angle": "C1-C2-N3", "value_degrees": 111.3}
{"angle": "C2-N3-C4", "value_degrees": 115.0}
{"angle": "C2-N3-C10", "value_degrees": 115.8}
{"angle": "C4-N3-C10", "value_degrees": 109.6}
{"angle": "N3-C4-C5", "value_degrees": 114.2}
{"angle": "N3-C4-C8", "value_degrees": 105.2}
{"angle": "C5-C4-C8", "value_degrees": 110.4}
{"angle": "C4-C5-N6", "value_degrees": 116.0}
{"angle": "C4-C5-O7", "value_degrees": 119.7}
{"angle": "N6-C5-O7", "value_degrees": 124.2}
{"angle": "C4-C8-C9", "value_degrees": 102.7}
{"angle": "C8-C9-C10", "value_degrees": 101.5}
{"angle": "C9-C10-S11", "value_degrees": 112.7}
{"angle": "C9-C10-N3", "value_degrees": 105.8}